Computed positions (pm) and forces (nN, ±0.014), a distorted molecule. Atoms in the order of the SMILES, hydrogens last

CSCOC(=O)/C=C/NC(C)=O:

Energy above the relaxed shape: 257 zJ

Positions:
C1 161.5 -309.6 -268.8
S2 224.0 -375.6 -123.3
C3 281.2 -233.2 -31.7
O4 178.8 -169.9 45.9
C5 123.9 -58.2 -7.6
O6 157.9 -10.4 -113.2
C7 19.6 -6.0 80.9
C8 -46.6 104.8 45.0
N9 -146.3 162.9 119.8
C10 -213.1 277.4 79.3
C11 -320.1 323.2 174.8
O12 -186.6 333.5 -24.5
H13 106.5 -374.0 -326.9
H14 44.9 -245.9 -221.0
H15 198.0 -222.9 -308.1
H16 354.2 -270.2 39.9
H17 326.1 -160.3 -98.4
H18 -0.6 -59.1 172.8
H19 -24.3 156.1 -47.6
H20 -172.4 120.6 207.2
H21 -398.7 248.0 181.6
H22 -362.1 416.1 138.1
H23 -278.9 338.3 274.6

Forces:
C1 -8.802 4.443 5.698
S2 2.244 -2.008 1.746
C3 -0.173 0.153 -0.181
O4 -0.035 0.006 -0.057
C5 -0.018 0.021 -0.075
O6 0.033 -0.035 0.034
C7 -0.012 0.039 0.018
C8 0.043 0.019 -0.049
N9 -0.024 0.027 -0.006
C10 -0.003 0.023 -0.019
C11 0.047 -0.048 0.035
O12 -0.001 -0.015 0.018
H13 -0.542 -2.882 -2.622
H14 4.436 -2.359 -2.157
H15 2.904 2.702 -2.304
H16 -0.099 -0.056 -0.052
H17 0.057 -0.002 -0.041
H18 0.003 -0.014 -0.008
H19 -0.013 -0.028 0.037
H20 -0.012 -0.013 0.022
H21 -0.006 0.007 0.001
H22 -0.011 0.020 -0.002
H23 -0.011 0.000 -0.036